# Conformers, calculated (gas phase, atoms numbered as in the SMILES, hydrogens last, ±0.4 kJ/mol)

## C=C[C@H](C(=O)c1ccccc1C)[C@H]1CCSC[C@@H]1Oc1cnsc1

conformer: shape | ΔE (kJ/mol)
1: C1-C2-C3-C4 -140°; C2-C3-C4-O5 -39°; C3-C4-C6-C7 -40°; C2-C3-C13-C14 59°; C17-C18-O19-C20 78°; C3 on C13 equatorial; O19 on C18 equatorial | 0.0
2: C1-C2-C3-C4 -135°; C2-C3-C4-O5 -55°; C3-C4-C6-C7 -39°; C2-C3-C13-C14 50°; C17-C18-O19-C20 82°; C3 on C13 equatorial; O19 on C18 equatorial | 0.7
3: C1-C2-C3-C4 -121°; C2-C3-C4-O5 -68°; C3-C4-C6-C7 -31°; C2-C3-C13-C14 179°; C17-C18-O19-C20 74°; C3 on C13 axial; O19 on C18 axial | 13.6
4: C1-C2-C3-C4 -121°; C2-C3-C4-O5 -59°; C3-C4-C6-C7 -33°; C2-C3-C13-C14 177°; C17-C18-O19-C20 74°; C3 on C13 axial; O19 on C18 axial | 13.7
5: C1-C2-C3-C4 -128°; C2-C3-C4-O5 -108°; C3-C4-C6-C7 -130°; C2-C3-C13-C14 51°; C17-C18-O19-C20 73°; C3 on C13 equatorial; O19 on C18 equatorial | 19.3

## C=Cc1cc(B(O)O)no1

1: C1-C2-C3-C4 179°; C4-C5-B6-O7 0°; C5-B6-O7-H15 180°; C5-B6-O8-H16 0° | 0.0
2: C1-C2-C3-C4 -3°; C4-C5-B6-O7 -180°; C5-B6-O7-H15 0°; C5-B6-O8-H16 -180° | 3.4
3: C1-C2-C3-C4 -180°; C4-C5-B6-O7 1°; C5-B6-O7-H15 -180°; C5-B6-O8-H16 -180° | 26.9

## CP(C)[C@H](O)[C@H](O)CO

1: C1-P2-C4-O5 -72°; P2-C4-O5-H17 172°; P2-C4-C6-O7 177°; C4-C6-O7-H19 -103°; C4-C6-C8-O9 72°; hydrogen bond O7-H···O9 2.15 Å; hydrogen bond O9-H···O5 2.14 Å | 0.0
2: C1-P2-C4-O5 -58°; P2-C4-O5-H17 -84°; P2-C4-C6-O7 70°; C4-C6-O7-H19 -179°; C4-C6-C8-O9 -177°; hydrogen bond O5-H···O7 2.23 Å | 2.1
3: C1-P2-C4-O5 -166°; P2-C4-O5-H17 -169°; P2-C4-C6-O7 176°; C4-C6-O7-H19 -157°; C4-C6-C8-O9 167°; hydrogen bond O5-H···O7 2.19 Å; hydrogen bond O7-H···O9 2.13 Å | 3.6
4: C1-P2-C4-O5 43°; P2-C4-O5-H17 -64°; P2-C4-C6-O7 -58°; C4-C6-O7-H19 53°; C4-C6-C8-O9 -180° | 6.0
5: C1-P2-C4-O5 -56°; P2-C4-O5-H17 53°; P2-C4-C6-O7 69°; C4-C6-O7-H19 55°; C4-C6-C8-O9 -173° | 6.6

## CP(C)[C@H](O)[C@@H](O)CO

1: C1-P2-C4-O5 -56°; P2-C4-O5-H17 -153°; P2-C4-C6-O7 58°; C4-C6-O7-H19 -34°; C4-C6-C8-O9 -67°; hydrogen bond O5-H···O9 1.93 Å | 0.0
2: C1-P2-C4-O5 48°; P2-C4-O5-H17 -168°; P2-C4-C6-O7 177°; C4-C6-O7-H19 171°; C4-C6-C8-O9 -173°; hydrogen bond O5-H···O7 2.12 Å; hydrogen bond O7-H···O9 2.20 Å | 2.1
3: C1-P2-C4-O5 -87°; P2-C4-O5-H17 -36°; P2-C4-C6-O7 48°; C4-C6-O7-H19 96°; C4-C6-C8-O9 -76°; hydrogen bond O7-H···O9 2.15 Å; hydrogen bond O9-H···O5 2.03 Å | 2.7
4: C1-P2-C4-O5 49°; P2-C4-O5-H17 -172°; P2-C4-C6-O7 -179°; C4-C6-O7-H19 -166°; C4-C6-C8-O9 82°; hydrogen bond O5-H···O7 2.17 Å | 3.1
5: C1-P2-C4-O5 45°; P2-C4-O5-H17 174°; P2-C4-C6-O7 78°; C4-C6-O7-H19 35°; C4-C6-C8-O9 -50°; hydrogen bond O5-H···O9 1.97 Å; hydrogen bond O7-H···O5 2.14 Å | 3.8

## C=C[C@H](P(C)C)[S@@](C)=O

1: C1-C2-C3-P4 -104°; C2-C3-P4-C5 -37°; C2-C3-S7-C8 -56° | 0.0
2: C1-C2-C3-P4 -100°; C2-C3-P4-C5 -52°; C2-C3-S7-C8 -56° | 4.3
3: C1-C2-C3-P4 -105°; C2-C3-P4-C5 64°; C2-C3-S7-C8 -161° | 6.7
4: C1-C2-C3-P4 -116°; C2-C3-P4-C5 71°; C2-C3-S7-C8 -66° | 6.8
5: C1-C2-C3-P4 92°; C2-C3-P4-C5 -51°; C2-C3-S7-C8 -165° | 14.4

## CC(C)NC(=S)Nc1ccco1

1: C1-C2-N4-C5 82°; C2-N4-C5-S6 5°; N4-C5-N7-C8 6°; C5-N7-C8-C9 -57° | 0.0
2: C1-C2-N4-C5 82°; C2-N4-C5-S6 2°; N4-C5-N7-C8 -2°; C5-N7-C8-C9 -177° | 2.9
3: C1-C2-N4-C5 -157°; C2-N4-C5-S6 6°; N4-C5-N7-C8 180°; C5-N7-C8-C9 -5° | 13.6
4: C1-C2-N4-C5 -166°; C2-N4-C5-S6 -170°; N4-C5-N7-C8 178°; C5-N7-C8-C9 0° | 14.0